Computed electron affinities of radicals (isolated molecules, 298.15 K, machine-learned potential, ±2 kJ/mol):

radical                      anion                         electron affinity (kJ/mol)
NCOB([O])C1(Cl)CCCCCCS1      NCOB([O-])C1(Cl)CCCCCCS1      356
C=CC=CO[C](C=C)S(C)(=O)=O    C=CC=CO[C-](C=C)S(C)(=O)=O    212
[CH2]S(=O)(=O)C(C=C)OC=CC=C  C=CC=COC(C=C)S([CH2-])(=O)=O  240
[O]C(=O)c1nc(C2CC2)co1       O=C([O-])c1nc(C2CC2)co1       374
[C]#CCCS(=O)(=O)C=C          [C-]#CCCS(=O)(=O)C=C          332
C#CC[CH]S(=O)(=O)C=C         C#CC[CH-]S(=O)(=O)C=C         225